Distorted molecules: calculated positions (Å), displacements from the relaxed shape (Å), forces (kcal/mol/Å, ±0.2) and work on the way back, half of force times distance (kcal/mol); atoms in the order of the SMILES, hydrogens last

CC(C)C/C=C/CC(=O)N=[N+]=[N-]

25
positions, displacements, forces, work
C -2.154 0.711 -0.117 0.000 0.000 0.000 1.9 17.5 -16.1 0.0
C -2.141 -0.764 -0.344 0.009 0.043 -0.101 -9.4 -47.5 110.0 6.6
C -3.333 -1.280 -1.079 0.000 0.000 0.000 -5.8 4.4 -22.3 0.0
C -0.837 -1.309 -0.853 0.000 0.000 0.000 8.1 3.9 -21.1 0.0
C 0.352 -1.049 0.015 0.000 0.000 0.000 -1.8 1.6 2.2 0.0
C 1.399 -0.301 -0.330 0.000 0.000 0.000 -0.7 0.1 -1.0 0.0
C 2.573 -0.069 0.563 0.000 0.000 0.000 0.3 -0.9 0.9 0.0
C 2.858 1.391 0.791 0.000 0.000 0.000 0.1 -0.2 0.3 0.0
O 2.326 2.312 0.228 0.000 0.000 0.000 -0.3 0.4 -0.3 0.0
N 3.883 1.555 1.773 0.000 0.000 0.000 0.0 -0.5 -0.1 0.0
N 4.158 2.760 1.962 0.000 0.000 0.000 0.5 1.9 0.1 0.0
N 4.465 3.815 2.192 0.000 0.000 0.000 -0.5 -1.5 -0.2 0.0
H -1.320 1.068 0.485 0.000 0.000 0.000 0.2 -3.1 -0.7 0.0
H -3.081 1.061 0.337 0.000 0.000 0.000 -0.2 -3.0 -0.5 0.0
H -2.070 1.171 -1.104 0.000 0.000 0.000 -0.1 9.3 0.3 0.0
H -2.241 -1.239 0.759 0.000 0.000 0.000 4.3 19.2 -44.9 0.0
H -3.267 -0.875 -2.091 0.000 0.000 0.000 -7.2 -2.6 -5.6 0.0
H -4.277 -0.947 -0.648 0.000 0.000 0.000 2.5 1.2 1.4 0.0
H -3.357 -2.367 -1.154 0.000 0.000 0.000 2.5 0.7 1.4 0.0
H -0.692 -0.838 -1.829 0.000 0.000 0.000 7.8 -2.7 -4.3 0.0
H -0.925 -2.386 -1.026 0.000 0.000 0.000 -2.0 1.3 0.7 0.0
H 0.338 -1.505 1.002 0.000 0.000 0.000 -0.4 0.0 -0.1 0.0
H 1.422 0.176 -1.303 0.000 0.000 0.000 0.0 0.0 0.4 0.0
H 2.439 -0.549 1.534 0.000 0.000 0.000 0.1 0.4 -0.5 0.0
H 3.488 -0.495 0.139 0.000 0.000 0.000 0.0 0.0 0.0 0.0

Sum of the work: 6.6 kcal/mol. Energy above the relaxed shape: 7.0 kcal/mol

CC(C)(C)[C@H]1CC[C@@H]1S

25
positions, displacements, forces, work
C -1.284 -1.339 -1.301 0.000 0.000 0.000 -1.5 0.5 -1.4 0.0
C -0.604 -0.046 -0.853 0.000 0.000 0.000 -10.3 -4.2 15.9 0.0
C -1.620 1.095 -0.860 0.000 0.000 0.000 -1.6 0.2 -2.9 0.0
C 0.525 0.287 -1.825 0.000 0.000 0.000 2.2 -1.0 6.3 0.0
C -0.168 -0.271 0.625 -0.070 -0.015 0.051 107.6 22.6 -77.6 5.9
C 0.983 -1.316 0.894 0.000 0.000 0.000 -15.8 1.4 9.5 0.0
C 1.493 -0.384 2.015 0.000 0.000 0.000 0.9 1.0 -2.2 0.0
C 0.803 0.783 1.283 0.000 0.000 0.000 -14.7 -7.5 7.8 0.0
S -0.061 2.056 2.228 0.000 0.000 0.000 2.3 1.4 1.7 0.0
H -1.690 -1.231 -2.308 0.000 0.000 0.000 -0.3 -0.4 -0.4 0.0
H -2.106 -1.597 -0.631 0.000 0.000 0.000 0.3 0.0 -0.7 0.0
H -0.578 -2.171 -1.309 0.000 0.000 0.000 0.3 -0.1 0.0 0.0
H -1.165 2.031 -0.536 0.000 0.000 0.000 0.3 0.3 0.2 0.0
H -2.454 0.878 -0.190 0.000 0.000 0.000 0.0 0.1 -0.2 0.0
H -2.023 1.242 -1.864 0.000 0.000 0.000 -0.4 0.3 0.1 0.0
H 0.119 0.409 -2.831 0.000 0.000 0.000 -1.0 -0.4 0.9 0.0
H 1.025 1.218 -1.559 0.000 0.000 0.000 0.2 0.2 -0.2 0.0
H 1.272 -0.506 -1.866 0.000 0.000 0.000 0.2 0.2 -0.1 0.0
H -0.963 -0.447 1.219 0.000 0.000 0.000 -62.4 -13.7 46.5 0.0
H 1.711 -1.402 0.089 0.000 0.000 0.000 -4.6 3.1 -2.4 0.0
H 0.644 -2.309 1.178 0.000 0.000 0.000 2.9 -2.0 1.4 0.0
H 2.566 -0.306 2.176 0.000 0.000 0.000 0.1 -0.1 0.0 0.0
H 0.994 -0.587 2.960 0.000 0.000 0.000 -0.2 -0.1 0.3 0.0
H 1.482 1.252 0.574 0.000 0.000 0.000 -4.0 -2.9 -3.4 0.0
H 1.026 2.643 2.742 0.000 0.000 0.000 -0.3 1.0 0.7 0.0

Sum of the work: 5.9 kcal/mol. Energy above the relaxed shape: 5.6 kcal/mol

C=C(C)[C@](N)(C#N)C[S@](C)=O

23
positions, displacements, forces, work
C 1.810 1.834 -0.985 0.031 0.032 0.006 -70.1 -42.7 -14.2 1.8
C 1.003 1.436 0.058 -0.008 -0.007 0.020 40.2 18.8 -45.5 0.7
C 1.382 1.690 1.468 -0.005 -0.021 0.003 -6.3 34.8 13.0 0.3
C -0.285 0.705 -0.197 0.017 0.006 0.010 -23.9 -21.4 2.2 0.3
N -0.736 0.822 -1.588 0.006 -0.018 -0.006 13.4 49.6 9.6 0.4
C -1.324 1.185 0.777 -0.010 -0.025 0.017 37.2 -9.5 -36.2 0.4
N -2.109 1.650 1.462 0.000 0.025 -0.028 -31.9 15.2 28.7 0.2
C -0.070 -0.814 0.099 -0.011 -0.016 0.039 4.9 11.7 -80.2 1.7
S -1.592 -1.757 0.180 0.010 -0.013 -0.009 -21.5 14.7 -6.4 0.2
C -0.798 -3.320 0.155 0.012 0.033 0.026 -16.5 -42.7 -27.6 1.2
O -2.318 -1.603 -1.126 0.003 -0.028 -0.024 12.9 -1.9 15.0 0.1
H 2.745 2.278 -0.823 0.022 -0.022 -0.010 23.4 13.7 6.7 -0.1
H 1.480 1.601 -2.058 -0.003 0.000 -0.050 13.7 11.0 42.1 1.1
H 0.675 2.435 1.921 -0.015 0.028 -0.009 11.9 -18.0 -5.2 0.3
H 2.377 2.129 1.551 -0.011 -0.003 0.032 -1.0 -1.2 -4.8 0.1
H 1.386 0.806 2.072 0.016 0.005 0.006 -4.8 -13.0 9.5 0.0
H -1.028 1.815 -1.743 -0.017 0.016 0.023 10.3 -26.8 1.8 0.3
H -1.542 0.264 -1.747 -0.002 0.029 0.004 -17.7 -18.0 -0.4 0.2
H 0.465 -0.964 0.972 -0.008 -0.015 -0.028 21.9 -7.0 42.3 0.6
H 0.533 -1.190 -0.793 0.008 -0.005 -0.018 -16.1 7.9 25.0 0.3
H -0.126 -3.455 0.984 0.028 0.014 -0.006 2.0 0.0 11.1 0.0
H -1.639 -4.086 0.173 -0.033 0.005 0.007 26.3 20.5 2.7 0.4
H -0.239 -3.453 -0.794 0.021 -0.013 0.012 -8.4 4.4 10.9 0.1

Sum of the work: 10.6 kcal/mol. Energy above the relaxed shape: 10.8 kcal/mol

CS(=O)(=O)/C=N\C(=O)COC(F)(F)F

20
positions, displacements, forces, work
C -3.019 -0.968 -0.435 0.000 0.000 0.000 -0.8 0.2 0.3 0.0
S -1.875 -0.381 0.768 0.000 0.000 0.000 3.7 1.4 -1.7 0.0
O -2.571 -0.065 1.976 0.000 0.000 0.000 -1.4 -0.1 1.7 0.0
O -0.732 -1.247 0.765 0.000 0.000 0.000 -1.8 -1.3 0.7 0.0
C -1.325 1.191 0.062 0.000 0.000 0.000 -2.0 -1.4 -2.2 0.0
N -0.365 1.284 -0.745 0.000 0.000 0.000 -8.9 3.1 -3.2 0.0
C 0.314 0.170 -1.274 0.000 0.000 0.000 -5.5 -32.5 -52.2 0.0
O -0.107 -0.434 -2.226 0.000 0.000 0.000 -14.4 1.4 -5.7 0.0
C 1.679 -0.112 -0.696 0.000 0.000 0.000 -53.7 -38.3 -85.0 0.0
O 1.483 0.667 0.333 -0.366 0.023 -0.165 177.7 43.7 162.4 45.4
C 3.069 0.556 1.047 0.000 0.000 0.000 -29.8 14.0 7.5 0.0
F 4.023 1.032 0.239 0.000 0.000 0.000 -33.1 -5.1 2.5 0.0
F 3.408 -0.703 1.338 0.000 0.000 0.000 -24.1 19.3 -12.6 0.0
F 3.072 1.263 2.159 0.000 0.000 0.000 -12.6 -6.6 -17.2 0.0
H -3.835 -0.255 -0.525 0.000 0.000 0.000 0.2 -0.2 0.0 0.0
H -3.387 -1.918 -0.052 0.000 0.000 0.000 -0.1 -0.1 0.0 0.0
H -2.489 -1.103 -1.374 0.000 0.000 0.000 0.6 0.1 -0.3 0.0
H -1.868 2.065 0.409 0.000 0.000 0.000 -0.7 0.4 -0.4 0.0
H 2.429 0.163 -1.440 0.000 0.000 0.000 4.8 5.9 3.1 0.0
H 1.728 -1.179 -0.491 0.000 0.000 0.000 2.0 -3.7 2.3 0.0

Sum of the work: 45.4 kcal/mol. Energy above the relaxed shape: 57.6 kcal/mol

C=C(C)/C=C\OCOC(F)(F)F

21
positions, displacements, forces, work
C 1.956 -1.210 2.669 0.079 -0.022 0.020 -124.4 49.1 -123.4 6.7
C 1.033 -0.797 1.533 -0.036 0.168 -0.067 52.9 -93.1 95.8 12.0
C -0.508 -1.218 1.718 -0.094 -0.044 0.012 92.7 116.3 -88.5 7.4
C 1.703 -0.470 0.268 0.038 0.029 -0.081 -115.5 -11.2 77.8 5.5
C 1.071 -0.101 -0.790 -0.007 0.136 0.032 20.1 15.9 -122.7 1.0
O -0.263 -0.387 -0.981 -0.002 0.036 0.083 16.2 0.5 7.4 -0.3
C -0.702 0.153 -2.122 0.027 -0.058 0.079 -29.9 31.6 -73.3 4.2
O -0.690 1.670 -2.030 0.057 0.038 0.040 -19.7 -50.3 2.3 1.5
C -1.794 2.115 -1.377 -0.024 -0.042 -0.007 16.8 52.7 -87.2 1.0
F -2.942 1.794 -2.071 0.016 0.000 -0.206 20.6 1.0 28.1 2.7
F -1.686 3.462 -1.430 -0.012 -0.009 0.007 -10.9 -12.6 6.6 -0.1
F -1.858 1.756 -0.164 -0.097 -0.044 -0.078 -18.2 -21.9 49.2 0.6
H 1.489 -1.504 3.557 0.008 0.023 -0.038 -4.4 -10.4 29.1 0.7
H 2.935 -0.942 2.547 -0.010 0.093 -0.031 56.0 7.0 3.5 0.0
H -0.560 -1.513 2.639 0.113 -0.018 -0.073 -16.2 -36.7 121.9 5.0
H -0.947 -0.226 1.555 0.007 0.031 0.079 -23.0 -18.7 -2.5 0.5
H -0.709 -1.974 1.055 0.045 -0.047 0.058 -22.2 -30.9 -40.1 0.9
H 2.657 -0.370 0.370 -0.078 -0.029 0.009 130.9 17.1 2.5 5.3
H 1.673 0.270 -1.788 0.025 0.145 -0.119 -39.9 -21.1 59.6 5.6
H -1.786 -0.196 -2.346 -0.056 -0.032 0.039 45.7 13.9 11.2 1.3
H -0.016 -0.001 -3.058 0.059 -0.042 -0.004 -27.8 1.8 42.7 0.9

Sum of the work: 62.4 kcal/mol. Energy above the relaxed shape: 66.1 kcal/mol